## Calculated deprotonation enthalpies of COP(=O)(OC)Oc1ccc(N)o1 (isolated molecules, 298.15 K, machine-learned potential, ±2 kJ/mol)

ion formed	atom	deprotonation enthalpy (kJ/mol)
COP(=O)(OC)Oc1ccc([NH-])o1	N	1484